# Bond dissociation enthalpy by substituent (computed, isolated molecules, 298.15 K, ±0.4 kcal/mol)

substituent: molecule | product | bond dissociation enthalpy (kcal/mol)
- bromo: BrC1CCCC1 (bromocyclopentane) | BrC1[CH]CCC1 + [H] | 93.7
- chloro: ClC1CCCC1 (chlorocyclopentane) | ClC1[CH]CCC1 + [H] | 95.7
- tert-butyl: CC(C)(C)C1CCCC1 (tert-butylcyclopentane) | CC(C)(C)C1[CH]CCC1 + [H] | 95.7
- mercapto: SC1CCCC1 (mercaptocyclopentane) | SC1[CH]CCC1 + [H] | 96.0
- methylthio: CSC1CCCC1 (methylthiocyclopentane) | CSC1[CH]CCC1 + [H] | 96.1
- dimethylphosphoryl: CP(C)(=O)C1CCCC1 | CP(C)(=O)C1[CH]CCC1 + [H] | 96.1
- cyclopropyl: C1CCC(C2CC2)C1 (cyclopropylcyclopentane) | [CH]1CCCC1C1CC1 + [H] | 96.1
- phenyl: c1ccc(C2CCCC2)cc1 (phenylcyclopentane) | [CH]1CCCC1c1ccccc1 + [H] | 96.1
- dimethoxyphosphoryl: COP(=O)(OC)C1CCCC1 | COP(=O)(OC)C1[CH]CCC1 + [H] | 96.2
- hydroxymethyl: OCC1CCCC1 (hydroxymethylcyclopentane) | OCC1[CH]CCC1 + [H] | 96.3
- isopropyl: CC(C)C1CCCC1 (isopropylcyclopentane) | CC(C)C1[CH]CCC1 + [H] | 96.4
- phosphono: O=P(O)(O)C1CCCC1 | O=P(O)(O)C1[CH]CCC1 + [H] | 96.4
- aminomethyl: NCC1CCCC1 (aminomethylcyclopentane) | NCC1[CH]CCC1 + [H] | 96.4
- acetamido: CC(=O)NC1CCCC1 (acetamidocyclopentane) | CC(=O)NC1[CH]CCC1 + [H] | 96.5
- methyl: CC1CCCC1 (methylcyclopentane) | CC1[CH]CCC1 + [H] | 96.6
- vinyl: C=CC1CCCC1 (vinylcyclopentane) | C=CC1[CH]CCC1 + [H] | 96.6
- methoxycarbonyl: COC(=O)C1CCCC1 (methoxycarbonylcyclopentane) | COC(=O)C1[CH]CCC1 + [H] | 96.6
- carbamoyl: NC(=O)C1CCCC1 (carbamoylcyclopentane) | NC(=O)C1[CH]CCC1 + [H] | 96.6
- nitrooxy: O=[N+]([O-])OC1CCCC1 | O=[N+]([O-])OC1[CH]CCC1 + [H] | 96.6
- diazomethyl: [N-]=[N+]=CC1CCCC1 | [N-]=[N+]=CC1[CH]CCC1 + [H] | 96.7
- trifluoromethyl: FC(F)(F)C1CCCC1 (trifluoromethylcyclopentane) | FC(F)(F)C1[CH]CCC1 + [H] | 96.7
- formyl: O=CC1CCCC1 (formylcyclopentane) | O=CC1[CH]CCC1 + [H] | 96.8
- methylperoxy: COOC1CCCC1 | COOC1[CH]CCC1 + [H] | 96.9
- azido: [N-]=[N+]=NC1CCCC1 | [N-]=[N+]=NC1[CH]CCC1 + [H] | 96.9
- acetyl: CC(=O)C1CCCC1 (acetylcyclopentane) | CC(=O)C1[CH]CCC1 + [H] | 97.0
- benzyl: c1ccc(CC2CCCC2)cc1 (benzylcyclopentane) | [CH]1CCCC1Cc1ccccc1 + [H] | 97.0
- methoxy: COC1CCCC1 (methoxycyclopentane) | COC1[CH]CCC1 + [H] | 97.0
- nitroamino: O=[N+]([O-])NC1CCCC1 | O=[N+]([O-])NC1[CH]CCC1 + [H] | 97.0
- hydroxy: OC1CCCC1 (hydroxycyclopentane) | OC1[CH]CCC1 + [H] | 97.0
- carboxy: O=C(O)C1CCCC1 (carboxycyclopentane) | O=C(O)C1[CH]CCC1 + [H] | 97.0
- peroxycarboxy: O=C(OO)C1CCCC1 | O=C(OO)C1[CH]CCC1 + [H] | 97.1
- methylsulfonyl: CS(=O)(=O)C1CCCC1 (methylsulfonylcyclopentane) | CS(=O)(=O)C1[CH]CCC1 + [H] | 97.2
- fluoro: FC1CCCC1 (fluorocyclopentane) | FC1[CH]CCC1 + [H] | 97.3
- amino: NC1CCCC1 (aminocyclopentane) | NC1[CH]CCC1 + [H] | 97.3
- dimethylamino: CN(C)C1CCCC1 (dimethylaminocyclopentane) | CN(C)C1[CH]CCC1 + [H] | 97.4
- dimethoxyphosphoryloxy: COP(=O)(OC)OC1CCCC1 | COP(=O)(OC)OC1[CH]CCC1 + [H] | 97.5
- ethynyl: C#CC1CCCC1 (ethynylcyclopentane) | C#CC1[CH]CCC1 + [H] | 97.6
- acetoxy: CC(=O)OC1CCCC1 (acetoxycyclopentane) | CC(=O)OC1[CH]CCC1 + [H] | 97.8
- phosphonooxy: O=P(O)(O)OC1CCCC1 | O=P(O)(O)OC1[CH]CCC1 + [H] | 98.0
- sulfooxy: O=S(=O)(O)OC1CCCC1 | O=S(=O)(O)OC1[CH]CCC1 + [H] | 98.3